Computed conformers (isolated molecules, atoms numbered as in the SMILES, hydrogens last, ±0.1 kcal/mol)

C[C@H]1CC[C@@H](Oc2ccccc2)[C@H]1/C=N\O

| conformer | shape | relative energy (kcal/mol) |
| --- | --- | --- |
| 1 | C4-C5-O6-C7 -77°; C5-O6-C7-C8 175°; C5-C13-C14-N15 -165°; C14-N15-O16-H33 179° | 0.00 |
| 2 | C4-C5-O6-C7 -79°; C5-O6-C7-C8 -3°; C5-C13-C14-N15 -82°; C14-N15-O16-H33 -178° | 1.16 |
| 3 | C4-C5-O6-C7 -168°; C5-O6-C7-C8 -177°; C5-C13-C14-N15 -151°; C14-N15-O16-H33 176° | 1.35 |
| 4 | C4-C5-O6-C7 -75°; C5-O6-C7-C8 0°; C5-C13-C14-N15 -152°; C14-N15-O16-H33 177° | 1.62 |

C[C@@H]1CC[C@H](Oc2ccnc(O)n2)CC1

| conformer | shape | relative energy (kcal/mol) |
| --- | --- | --- |
| 1 | C4-C5-O6-C7 80°; C5-O6-C7-C8 -178°; N10-C11-O12-H27 0°; C1 on C2 equatorial; O6 on C5 axial | 0.00 |
| 2 | C4-C5-O6-C7 81°; C5-O6-C7-C8 -179°; N10-C11-O12-H27 -180°; C1 on C2 equatorial; O6 on C5 axial | 1.17 |
| 3 | C4-C5-O6-C7 79°; C5-O6-C7-C8 -180°; N10-C11-O12-H27 0° | 5.72 |
| 4 | C4-C5-O6-C7 161°; C5-O6-C7-C8 179°; N10-C11-O12-H27 0° | 5.84 |

C[C@@H]1CC[C@@H](Oc2ccnc(O)n2)CC1

| conformer | shape | relative energy (kcal/mol) |
| --- | --- | --- |
| 1 | C4-C5-O6-C7 -81°; C5-O6-C7-C8 179°; N10-C11-O12-H27 0°; C1 on C2 equatorial; O6 on C5 equatorial | 0.00 |
| 2 | C4-C5-O6-C7 -157°; C5-O6-C7-C8 -180°; N10-C11-O12-H27 0°; C1 on C2 axial; O6 on C5 axial | 2.02 |
| 3 | C4-C5-O6-C7 -81°; C5-O6-C7-C8 179°; N10-C11-O12-H27 180°; C1 on C2 axial; O6 on C5 axial | 3.16 |
| 4 | C4-C5-O6-C7 64°; C5-O6-C7-C8 -179°; N10-C11-O12-H27 -180°; C1 on C2 equatorial; O6 on C5 equatorial | 4.79 |

CP(C)[C@@H]1CC[C@H](C)CC1

| conformer | shape | relative energy (kcal/mol) |
| --- | --- | --- |
| 1 | C1-P2-C4-C5 -169°; P2 on C4 equatorial; C8 on C7 axial | 0.00 |
| 2 | C1-P2-C4-C5 -55°; P2 on C4 equatorial; C8 on C7 axial | 1.00 |
| 3 | C1-P2-C4-C5 -174° | 4.03 |
| 4 | C1-P2-C4-C5 -76° | 4.14 |
| 5 | C1-P2-C4-C5 41° | 5.07 |

C[C@H]1CC[C@H]([P@](C)CP(C)C)O[C@H]2N[C@H](C=O)[C@H]12

| conformer | shape | relative energy (kcal/mol) |
| --- | --- | --- |
| 1 | C4-C5-P6-C7 -71°; C5-P6-C8-P9 -74°; P6-C8-P9-C10 178°; N14-C15-C16-O17 -2° | 0.00 |
| 2 | C4-C5-P6-C7 -72°; C5-P6-C8-P9 -74°; P6-C8-P9-C10 -80°; N14-C15-C16-O17 156° | 1.73 |
| 3 | C4-C5-P6-C7 -180°; C5-P6-C8-P9 -163°; P6-C8-P9-C10 -43°; N14-C15-C16-O17 -1° | 2.58 |
| 4 | C4-C5-P6-C7 58°; C5-P6-C8-P9 -177°; P6-C8-P9-C10 74°; N14-C15-C16-O17 -2° | 3.03 |
| 5 | C4-C5-P6-C7 -70°; C5-P6-C8-P9 -70°; P6-C8-P9-C10 -178°; N14-C15-C16-O17 170° | 3.63 |

C[C@H]1CC[C@H]([P@](C)CP(C)C)O[C@@H]2N[C@@H](C=O)[C@@H]12

| conformer | shape | relative energy (kcal/mol) |
| --- | --- | --- |
| 1 | C4-C5-P6-C7 -72°; C5-P6-C8-P9 -71°; P6-C8-P9-C10 -180°; N14-C15-C16-O17 4° | 0.00 |
| 2 | C4-C5-P6-C7 176°; C5-P6-C8-P9 175°; P6-C8-P9-C10 77°; N14-C15-C16-O17 3° | 3.14 |
| 3 | C4-C5-P6-C7 52°; C5-P6-C8-P9 -161°; P6-C8-P9-C10 -42°; N14-C15-C16-O17 6° | 3.94 |
| 4 | C4-C5-P6-C7 177°; C5-P6-C8-P9 47°; P6-C8-P9-C10 163°; N14-C15-C16-O17 4° | 4.61 |
| 5 | C4-C5-P6-C7 -73°; C5-P6-C8-P9 -70°; P6-C8-P9-C10 -163°; N14-C15-C16-O17 -151° | 5.22 |